# Calculated tautomers (isolated molecules, 298.15 K, from a machine-learned potential, ±0.6 kcal/mol)

tautomer A	tautomer B	ΔH (A to B) (kcal/mol)	ΔG (A to B) (kcal/mol)
CP(C)CC(=O)C(=O)Cc1cccs1	CP(C)CC(=O)C(O)=Cc1cccs1	-0.7	-0.7
CP(C)CC(=O)C(=O)Cc1cccs1	CP(C)C=C(O)C(=O)Cc1cccs1	5.1	4.9
CP(C)CC(=O)C(=O)Cc1cccs1	CP(C)C=C(O)C(O)=Cc1cccs1	11.0	10.7
CS(=O)(=O)CC(=O)C(=O)CC1CCC1	CS(=O)(=O)CC(O)=C(O)C=C1CCC1	12.5	12.7
CS(=O)(=O)CC(=O)C(=O)CC1CCC1	CS(=O)(=O)CC(=O)C(O)CC1=CCC1	10.6	10.9
CS(=O)(=O)CC(=O)C(=O)CC1CCC1	CS(=O)(=O)C=C(O)C(O)CC1=CCC1	15.1	15.4
CS(=O)(=O)CC(=O)C(=O)CC1CCC1	CS(=O)(=O)CC(O)=C(O)CC1=CCC1	15.7	15.7
CS(=O)(=O)CC(=O)C(=O)CS(C)(=O)=O	CS(=O)(=O)C=C(O)C(=O)CS(C)(=O)=O	4.4	4.1
CS(=O)(=O)CC(=O)C(=O)CS(C)(=O)=O	CS(=O)(=O)C=C(O)C(O)=CS(C)(=O)=O	5.7	5.7
CSCC(=O)C(C)=O	C=C(O)C(O)=CSC	15.5	16.3
CSCC(=O)C(C)=O	CSC=C(O)C(C)=O	1.0	1.3
CSCC(=O)C(C)=O	C=C(O)C(=O)CSC	5.6	6.5
C[Si](C)(C)CC(=O)C(=O)C[N+](=O)[O-]	C[Si](C)(C)C=C(O)C(O)=C=[N+]([O-])O	54.5	54.7
C[Si](C)(C)CC(=O)C(=O)C[N+](=O)[O-]	C[Si](C)(C)C=C(O)C(=O)C[N+](=O)[O-]	6.8	6.8
C[Si](C)(C)CC(=O)C(=O)C[N+](=O)[O-]	C[Si](C)(C)CC(=O)C(=O)C=[N+]([O-])O	3.7	4.9
C[Si](C)(C)CC(=O)C(=O)C[N+](=O)[O-]	C[Si](C)(C)C=C(O)C(O)=C[N+](=O)[O-]	9.0	9.6
Cc1ccc(CC(=O)C(=O)CC(C)C)cc1	Cc1ccc(C=C(O)C(=O)CC(C)C)cc1	-0.4	-0.1
Cc1ccc(CC(=O)C(=O)CC(C)C)cc1	CC(C)=CC(O)=C(O)Cc1ccc(C)cc1	19.0	18.9
Cc1ccc(CC(=O)C(=O)CC(C)C)cc1	Cc1ccc(C=C(O)C(O)=CC(C)C)cc1	15.4	15.4
Cc1ccc(CC(=O)C(=O)CC(C)C)cc1	C=C(C)CC(O)C(O)=Cc1ccc(C)cc1	19.1	19.5